**Bond dissociation enthalpies, computed (gas phase, 298.15 K, from a machine-learned potential, ±0.6 kcal/mol)**

**C=CNC(C=C)P(C)C**

bond  radicals formed                            bond dissociation enthalpy (kcal/mol)
C-N   [CH]=C (vinyl radical) + C=CC([NH])P(C)C   96.5
C-N   C=C[NH] + C=C[CH]P(C)C                     54.8
C-C   C=CN[CH]P(C)C + [CH]=C (vinyl radical)     86.8
C-P   C=C[CH]NC=C + C[P]C                        49.8
C-P   C=CNC(C=C)[P]C + [CH3] (methyl radical)    74.9
C-H   [CH]=CNC(C=C)P(C)C + [H] (hydrogen atom)   113.2
C-H   C=[C]NC(C=C)P(C)C + [H] (hydrogen atom)    106.8
N-H   C=C[N]C(C=C)P(C)C + [H] (hydrogen atom)    82.9
C-H   C=CN[C](C=C)P(C)C + [H] (hydrogen atom)    78.6
C-H   C=[C]C(NC=C)P(C)C + [H] (hydrogen atom)    107.6
C-H   [CH]=CC(NC=C)P(C)C + [H] (hydrogen atom)   111.6
C-H   [CH2]P(C)C(C=C)NC=C + [H] (hydrogen atom)  97.0

**CN(C)COC(=O)C(O)Cc1ccccc1**

bond  radicals formed                                      bond dissociation enthalpy (kcal/mol)
C-N   [CH3] (methyl radical) + C[N]COC(=O)C(O)Cc1ccccc1    83.5
C-N   C[N]C + [CH2]OC(=O)C(O)Cc1ccccc1                     85.0
C-O   [CH2]N(C)C + [O]C(=O)C(O)Cc1ccccc1                   88.5
C-O   CN(C)C[O] + O=[C]C(O)Cc1ccccc1                       102.6
C-C   CN(C)CO[C]=O + O[CH]Cc1ccccc1                        89.4
C-O   CN(C)COC(=O)[CH]Cc1ccccc1 + [OH] (hydroxyl radical)  94.6
C-C   CN(C)COC(=O)[CH]O + [CH2]c1ccccc1 (benzyl radical)   65.6
C-C   [CH2]C(O)C(=O)OCN(C)C + [c]1ccccc1 (phenyl radical)  105.2
C-H   [CH2]N(C)COC(=O)C(O)Cc1ccccc1 + [H] (hydrogen atom)  93.7
C-H   CN(C)[CH]OC(=O)C(O)Cc1ccccc1 + [H] (hydrogen atom)   98.1
C-H   CN(C)COC(=O)[C](O)Cc1ccccc1 + [H] (hydrogen atom)    84.1
O-H   CN(C)COC(=O)C([O])Cc1ccccc1 + [H] (hydrogen atom)    109.3
C-H   CN(C)COC(=O)C(O)[CH]c1ccccc1 + [H] (hydrogen atom)   89.7
C-H   CN(C)COC(=O)C(O)Cc1[c]cccc1 + [H] (hydrogen atom)    112.3
C-H   CN(C)COC(=O)C(O)Cc1c[c]ccc1 + [H] (hydrogen atom)    112.4
C-H   CN(C)COC(=O)C(O)Cc1cc[c]cc1 + [H] (hydrogen atom)    112.8

**CC(C)(C)c1ccncc1O**

bond  radicals formed                               bond dissociation enthalpy (kcal/mol)
C-C   [CH3] (methyl radical) + C[C](C)c1ccncc1O     77.5
C-C   C[C](C)C (tert-butyl radical) + Oc1[c]ccnc1   98.6
C-O   CC(C)(C)c1[c]cncc1 + [OH] (hydroxyl radical)  109.0
C-H   [CH2]C(C)(C)c1ccncc1O + [H] (hydrogen atom)   100.6
C-H   CC(C)(C)c1[c]cncc1O + [H] (hydrogen atom)     111.5
C-H   CC(C)(C)c1c[c]ncc1O + [H] (hydrogen atom)     108.5
C-H   CC(C)(C)c1ccn[c]c1O + [H] (hydrogen atom)     106.0
O-H   CC(C)(C)c1ccncc1[O] + [H] (hydrogen atom)     85.9

**CN(C)CC=CC(=O)CBr**

bond  radicals formed                              bond dissociation enthalpy (kcal/mol)
C-N   [CH3] (methyl radical) + C[N]CC=CC(=O)CBr    78.8
C-N   C[N]C + [CH2]C=CC(=O)CBr                     62.0
C-C   [CH2]N(C)C + [CH]=CC(=O)CBr                  94.0
C-C   [CH]=CCN(C)C + O=[C]CBr                      96.4
C-C   CN(C)CC=C[C]=O + [CH2]Br                     81.0
C-Br  [CH2]C(=O)C=CCN(C)C + [Br] (bromine atom)    62.7
C-H   [CH2]N(C)CC=CC(=O)CBr + [H] (hydrogen atom)  93.2
C-H   CN(C)[CH]C=CC(=O)CBr + [H] (hydrogen atom)   74.1
C-H   CN(C)C[C]=CC(=O)CBr + [H] (hydrogen atom)    108.8
C-H   CN(C)CC=[C]C(=O)CBr + [H] (hydrogen atom)    108.8
C-H   CN(C)CC=CC(=O)[CH]Br + [H] (hydrogen atom)   91.5

**CC(=O)OC(C)CCCc1ccccc1**

bond  radicals formed                                     bond dissociation enthalpy (kcal/mol)
C-C   [CH3] (methyl radical) + CC(CCCc1ccccc1)O[C]=O      93.7
C-O   C[C]=O (acetyl radical) + CC([O])CCCc1ccccc1        101.5
C-O   CC([O])=O + C[CH]CCCc1ccccc1                        90.7
C-C   CC(=O)O[CH]CCCc1ccccc1 + [CH3] (methyl radical)     90.1
C-C   C[CH]OC(C)=O + [CH2]CCc1ccccc1                      89.7
C-C   [CH2]C(C)OC(C)=O + [CH2]Cc1ccccc1                   91.5
C-C   [CH2]CC(C)OC(C)=O + [CH2]c1ccccc1 (benzyl radical)  78.1
C-C   [CH2]CCC(C)OC(C)=O + [c]1ccccc1 (phenyl radical)    103.3
C-H   [CH2]C(=O)OC(C)CCCc1ccccc1 + [H] (hydrogen atom)    98.7
C-H   C[C](CCCc1ccccc1)OC(C)=O + [H] (hydrogen atom)      98.2
C-H   [CH2]C(CCCc1ccccc1)OC(C)=O + [H] (hydrogen atom)    103.3
C-H   CC(=O)OC(C)[CH]CCc1ccccc1 + [H] (hydrogen atom)     99.7
C-H   CC(=O)OC(C)C[CH]Cc1ccccc1 + [H] (hydrogen atom)     99.1
C-H   CC(=O)OC(C)CC[CH]c1ccccc1 + [H] (hydrogen atom)     87.3
C-H   CC(=O)OC(C)CCCc1[c]cccc1 + [H] (hydrogen atom)      113.0
C-H   CC(=O)OC(C)CCCc1c[c]ccc1 + [H] (hydrogen atom)      112.3
C-H   CC(=O)OC(C)CCCc1cc[c]cc1 + [H] (hydrogen atom)      112.7

**COC(=O)C1CCCCC1O**

bond  radicals formed                               bond dissociation enthalpy (kcal/mol)
C-O   [CH3] (methyl radical) + [O]C(=O)C1CCCCC1O    88.9
C-O   C[O] (methoxy radical) + O=[C]C1CCCCC1O       101.0
C-C   CO[C]=O + OC1[CH]CCCC1                        95.6
C-O   COC(=O)C1[CH]CCCC1 + [OH] (hydroxyl radical)  98.8
C-H   [CH2]OC(=O)C1CCCCC1O + [H] (hydrogen atom)    99.6
C-H   COC(=O)[C]1CCCCC1O + [H] (hydrogen atom)      93.6
C-H   COC(=O)C1[CH]CCCC1O + [H] (hydrogen atom)     99.4
C-H   COC(=O)C1C[CH]CCC1O + [H] (hydrogen atom)     99.3
C-H   COC(=O)C1CC[CH]CC1O + [H] (hydrogen atom)     99.1
C-H   COC(=O)C1CCC[CH]C1O + [H] (hydrogen atom)     100.2
C-H   COC(=O)C1CCCC[C]1O + [H] (hydrogen atom)      94.2
O-H   COC(=O)C1CCCCC1[O] + [H] (hydrogen atom)      108.6

**C=C(C)CC=Cc1ccc(OC)cc1**

bond  radicals formed                                   bond dissociation enthalpy (kcal/mol)
C-C   C=[C]CC=Cc1ccc(OC)cc1 + [CH3] (methyl radical)    99.7
C-C   C=[C]C + [CH2]C=Cc1ccc(OC)cc1                     79.5
C-C   [CH2]C(=C)C + [CH]=Cc1ccc(OC)cc1                  88.0
C-C   [CH]=CCC(=C)C + COc1cc[c]cc1                      117.8
C-O   C=C(C)CC=Cc1cc[c]cc1 + C[O] (methoxy radical)     102.1
C-O   C=C(C)CC=Cc1ccc([O])cc1 + [CH3] (methyl radical)  61.1
C-H   [CH]=C(C)CC=Cc1ccc(OC)cc1 + [H] (hydrogen atom)   111.9
C-H   [CH2]C(=C)CC=Cc1ccc(OC)cc1 + [H] (hydrogen atom)  88.9
C-H   C=C(C)[CH]C=Cc1ccc(OC)cc1 + [H] (hydrogen atom)   77.6
C-H   C=C(C)C[C]=Cc1ccc(OC)cc1 + [H] (hydrogen atom)    108.3
C-H   C=C(C)CC=[C]c1ccc(OC)cc1 + [H] (hydrogen atom)    104.4
C-H   C=C(C)CC=Cc1[c]cc(OC)cc1 + [H] (hydrogen atom)    112.0
C-H   C=C(C)CC=Cc1c[c]c(OC)cc1 + [H] (hydrogen atom)    112.5
C-H   [CH2]Oc1ccc(C=CCC(=C)C)cc1 + [H] (hydrogen atom)  97.5

**C=CC(OC=CCO)c1ccc(Cl)cc1**

bond  radicals formed                                        bond dissociation enthalpy (kcal/mol)
C-C   [CH]=C (vinyl radical) + OCC=CO[CH]c1ccc(Cl)cc1        86.4
C-O   C=C[CH]c1ccc(Cl)cc1 + [O]C=CCO                         42.5
C-O   C=CC([O])c1ccc(Cl)cc1 + [CH]=CCO                       102.0
C-C   [CH]=COC(C=C)c1ccc(Cl)cc1 + [CH2]O                     99.5
C-O   [CH2]C=COC(C=C)c1ccc(Cl)cc1 + [OH] (hydroxyl radical)  78.7
C-C   C=C[CH]OC=CCO + Clc1cc[c]cc1                           86.9
C-Cl  C=CC(OC=CCO)c1cc[c]cc1 + [Cl] (chlorine atom)          97.0
C-H   [CH]=CC(OC=CCO)c1ccc(Cl)cc1 + [H] (hydrogen atom)      112.0
C-H   C=[C]C(OC=CCO)c1ccc(Cl)cc1 + [H] (hydrogen atom)       110.6
C-H   C=C[C](OC=CCO)c1ccc(Cl)cc1 + [H] (hydrogen atom)       80.1
C-H   C=CC(O[C]=CCO)c1ccc(Cl)cc1 + [H] (hydrogen atom)       107.4
C-H   C=CC(OC=[C]CO)c1ccc(Cl)cc1 + [H] (hydrogen atom)       110.2
C-H   C=CC(OC=C[CH]O)c1ccc(Cl)cc1 + [H] (hydrogen atom)      78.0
O-H   C=CC(OC=CC[O])c1ccc(Cl)cc1 + [H] (hydrogen atom)       106.2
C-H   C=CC(OC=CCO)c1[c]cc(Cl)cc1 + [H] (hydrogen atom)       113.0
C-H   C=CC(OC=CCO)c1c[c]c(Cl)cc1 + [H] (hydrogen atom)       114.5